Relaxed molecules: calculated positions (Å); atoms in no particular order

atom	x (Å)	y (Å)	z (Å)
C1	-1.026	-0.635	2.666
H2	-0.762	0.899	1.198
H3	2.546	1.487	-5.056
C4	1.033	0.820	-3.747
Cl5	0.256	1.446	3.844
C6	0.626	0.590	-2.632
H7	-0.837	0.786	-1.071
H8	1.535	0.192	-5.697
H9	-1.635	-0.540	0.617
C10	-0.817	-0.192	1.252
C11	0.788	-0.423	-0.454
H12	-2.910	-1.515	2.332
O13	0.417	-0.742	0.804
C14	-2.137	-1.267	3.045
H15	1.024	-0.691	3.279
H16	-2.298	-1.546	4.076
H17	1.737	-0.872	-0.708
C18	0.065	-0.328	3.637
C19	0.112	0.340	-1.328
H20	-0.151	-0.740	4.617
C21	1.531	1.096	-5.091
H22	0.901	1.833	-5.587

SMILES: C=C(CCl)CO/C=C/C#CC

atom	x (Å)	y (Å)	z (Å)
C1	2.030	-0.552	1.793
H2	2.063	0.462	2.170
H3	2.717	-1.267	2.219
H4	-3.232	0.489	-1.279
Si5	-1.834	0.923	-1.474
H6	-1.608	1.067	-2.927
H7	0.256	1.051	0.609
H8	-0.648	-1.325	-1.083
C9	0.225	0.033	0.231
C10	-0.652	-0.295	-0.736
H11	-1.631	2.230	-0.817
H12	1.147	-1.918	0.463
C13	1.166	-0.899	0.831

SMILES: C=C/C=C/[SiH3]

atom	x (Å)	y (Å)	z (Å)
H1	1.148	3.552	3.789
C2	0.812	-1.345	0.299
H3	-2.243	-1.229	-1.301
O4	0.895	3.917	1.249
H5	-0.332	0.611	-1.906
H6	-0.571	-2.951	-3.946
C7	-1.285	-1.689	-1.035
H8	-1.409	-3.778	-2.613
C9	-1.209	-2.808	-3.079
C10	1.371	2.650	3.227
C11	-0.196	0.562	-0.837
O12	1.280	-1.150	1.402
C13	0.253	1.645	-0.190
O14	-0.526	-1.950	-2.192
N15	0.540	1.675	1.168
H16	-1.497	-2.626	-0.504
H17	1.359	-1.936	-0.451
C18	0.915	2.837	1.803
H19	0.420	2.587	-0.689
H20	2.451	2.500	3.228
C21	-0.501	-0.744	-0.144
H22	-2.159	-2.368	-3.396
H23	0.905	1.789	3.698
H24	-1.083	-0.553	0.762
H25	0.659	0.799	1.657

SMILES: COC[C@@H](C=O)/C=C\NC(C)=O

atom	x (Å)	y (Å)	z (Å)
H1	0.644	0.225	2.231
H2	-0.474	-2.216	1.985
N3	-1.578	-1.826	0.276
C4	-0.314	-2.178	0.906
H5	-1.830	-0.872	0.507
C6	0.218	2.605	-1.689
C7	0.111	1.314	-1.004
C8	0.252	1.228	0.459
H9	0.331	0.427	-1.582
O10	-1.060	2.015	-1.465
H11	0.421	3.492	-1.101
H12	-0.050	-3.188	0.591
C13	0.859	-1.233	0.606
C14	0.598	0.136	1.150
H15	1.764	-1.638	1.065
H16	0.037	2.148	0.991
H17	-1.493	-1.864	-0.732
H18	0.537	2.634	-2.722
H19	1.030	-1.210	-0.470

SMILES: NCC/C=C\[C@@H]1CO1

atom	x (Å)	y (Å)	z (Å)
H1	3.923	-1.153	-2.113
H2	-0.589	-0.993	-2.168
H3	1.650	-1.668	-2.227
C4	0.961	0.082	0.642
H5	1.933	0.143	1.103
C6	-0.465	-0.557	-1.185
C7	0.821	-0.464	-0.637
F8	-3.462	1.610	0.729
H9	-2.557	-0.159	-0.940
H10	-0.030	0.963	2.325
C11	-0.149	0.542	1.338
F12	-3.320	-0.106	2.016
C13	1.934	-0.973	-1.444
C14	-2.623	0.926	1.518
F15	-2.308	1.718	2.547
C16	-1.574	-0.092	-0.499
C17	3.240	-0.695	-1.416
C18	-1.412	0.463	0.767
Cl19	4.027	0.414	-0.358

SMILES: FC(F)(F)c1ccc(/C=C\Cl)cc1

atom	x (Å)	y (Å)	z (Å)
C1	-1.432	-0.166	-2.022
H2	-2.428	-0.066	-1.617
H3	-1.487	1.061	0.407
N4	1.759	-0.875	2.761
C5	1.298	-0.683	1.491
H6	-1.046	2.007	-1.860
H7	2.562	-1.462	2.885
C8	0.066	0.139	1.422
C9	-0.594	0.451	0.296
H10	0.610	-0.530	-1.217
O11	1.881	-1.151	0.528
C12	-0.272	0.072	-1.080
H13	1.252	-0.558	3.563
H14	0.077	1.136	-2.997
H15	-1.312	-0.953	-2.750
H16	-0.325	0.510	2.360
C17	-0.610	1.069	-2.168

SMILES: NC(=O)/C=C\C1CC1

atom	x (Å)	y (Å)	z (Å)
C1	0.982	2.023	-1.752
H2	-1.186	-0.668	2.306
C3	-0.289	-1.116	1.879
H4	0.742	0.768	1.593
H5	-2.746	-2.183	1.246
C6	-0.652	-2.355	1.124
Cl7	-1.881	1.259	0.448
H8	1.331	-0.537	0.573
H9	0.174	-2.945	0.735
C10	-0.412	0.404	-0.168
C11	1.753	2.914	-2.612
C12	-1.901	-2.751	0.882
H13	1.206	3.838	-2.785
H14	-0.806	-0.439	-0.731
C15	0.335	1.293	-1.042
H16	2.708	3.163	-2.152
H17	-2.108	-3.650	0.319
H18	0.373	-1.372	2.709
C19	0.430	-0.092	1.001
H20	1.947	2.447	-3.576

SMILES: C=CCC[C@@H](Cl)C#CC

atom	x (Å)	y (Å)	z (Å)
C1	-0.826	2.906	-0.597
H2	-0.108	-3.055	0.134
O3	0.069	-3.178	1.071
N4	-3.523	4.222	1.214
C5	-1.903	2.479	0.183
H6	1.176	-0.086	-2.482
C7	0.796	-0.364	-1.504
H8	2.576	-0.942	1.176
H9	2.120	-3.412	0.855
H10	2.569	-1.590	-1.153
C11	-0.160	0.605	-0.914
C12	1.617	-1.311	0.808
C13	-2.112	1.118	0.407
O14	0.482	-1.751	-1.388
C15	0.034	1.968	-1.145
H16	-0.676	3.961	-0.771
C17	-2.800	3.443	0.752
H18	0.863	2.296	-1.757
H19	0.834	-0.669	1.211
C20	1.644	-1.255	-0.692
H21	-2.952	0.796	1.004
C22	1.391	-2.733	1.311
C23	-1.241	0.186	-0.141
H24	1.532	-2.769	2.389
H25	-1.399	-0.869	0.028

SMILES: N#Cc1ccc([C@@H]2O[C@@H]2CCO)cc1